**Electron affinities of radicals, computed (isolated molecules, 298.15 K, machine-learned potential, ±0.02 eV)**

radical: anion, electron affinity (eV)
[O]Cc1ccncc1: [O-]Cc1ccncc1, 2.412